## Calculated tautomers (isolated molecules, 298.15 K, ±0.03 eV)

tautomer A	tautomer B	ΔH (A to B) (eV)	ΔG (A to B) (eV)	B at equilibrium (%)
C#CC1=Cc2cccc(=C(N)O)c2=N1	C#Cc1cc2cccc(C(N)=O)c2[nH]1	-1.159	-1.187	>99
C#Cc1cc2cccc(C(=N)O)c2[nH]1	C#Cc1cc2cccc(C(N)=O)c2[nH]1	-0.565	-0.582	>99
C#CC1=CC2=CC=CC(C(N)=O)C2=N1	C#Cc1cc2cccc(C(N)=O)c2[nH]1	-1.607	-1.594	>99
C#CC1=CC2=CC=CC(C(=N)O)C2=N1	C#Cc1cc2cccc(C(N)=O)c2[nH]1	-2.162	-2.163	>99